Proton affinities (computed, isolated molecules, 298.15 K, from a machine-learned potential, ±3 kJ/mol):

N#Cc1ccccc1CO:

ion formed          atom  proton affinity (kJ/mol)
[NH+]#Cc1ccccc1CO   N     812.9
N#Cc1ccccc1C[OH2+]  O     796.2

CC(=O)OC(O)CC(=O)Cc1ccncc1:

ion formed                      atom  proton affinity (kJ/mol)
CC(=O)OC(O)CC(=O)Cc1cc[nH+]cc1  N     953.6
CC(=[OH+])OC(O)CC(=O)Cc1ccncc1  O     866.5
CC(=O)OC(O)CC(=[OH+])Cc1ccncc1  O     857.5

O=C(OCNC(=O)C1OCCCO1)c1ccccc1:

ion formed                         atom  proton affinity (kJ/mol)
O=C(OCNC(=[OH+])C1OCCCO1)c1ccccc1  O     917.6
O=C(NCOC(=[OH+])c1ccccc1)C1OCCCO1  O     874.3